Calculated reaction enthalpies from bond strengths (gas phase, 298.15 K, bond dissociation enthalpies in kJ/mol, ±2 kJ/mol)

C#CCOOC + Cl → CCl + C#CCOO: ΔH 2.2 kJ/mol
  broken: C-O in C#CCOOC 286.1, Cl-H in Cl 431.1
  formed: C-Cl in CCl 349.7, O-H in C#CCOO 365.3

C#CC1CC(S(C)(=O)=O)CCC1CN + [H][H] → N + C#CC1CC(S(C)(=O)=O)CCC1C: ΔH -80.1 kJ/mol
  broken: N-C in C#CC1CC(S(C)(=O)=O)CCC1CN 361.9, H-H in [H][H] 435.4
  formed: N-H in N 448.6, C-H in C#CC1CC(S(C)(=O)=O)CCC1C 428.8

O=CCO[SiH2]CCO + OO → O=CCO[SiH2]CO + OCO: ΔH -214.2 kJ/mol
  broken: C-C in O=CCO[SiH2]CCO 357.3, O-O in OO 209.5
  formed: C-O in O=CCO[SiH2]CO 368.2, C-O in OCO 412.8